**Calculated reaction energies (gas phase, 298.15 K, from a machine-learned potential, ±2 kJ/mol)**

reaction: type | reaction enthalpy (kJ/mol) | ΔG (kJ/mol)
CSC(C)(N)O → C=C(N)SC + water (O): loss of water | 56.6 | 7.6
CSC(N)(O)CCN + methane (C) → CCCN + CSC(N)O: exchange of groups with methane | 35.9 | 23.7